Computed bond lengths and angles of CN[C@H]1CC[C@H]2CN(P(C)C)CS[C@@H]21 (isolated molecules, atoms numbered as in the SMILES, hydrogens last):

{"bond": "C1-N2", "length_angstrom": 1.455}
{"bond": "N2-C3", "length_angstrom": 1.452}
{"bond": "C3-C4", "length_angstrom": 1.547}
{"bond": "C4-C5", "length_angstrom": 1.549}
{"bond": "C5-C6", "length_angstrom": 1.529}
{"bond": "C6-C7", "length_angstrom": 1.521}
{"bond": "C7-N8", "length_angstrom": 1.460}
{"bond": "N8-P9", "length_angstrom": 1.706}
{"bond": "P9-C10", "length_angstrom": 1.832}
{"bond": "P9-C11", "length_angstrom": 1.838}
{"bond": "N8-C12", "length_angstrom": 1.437}
{"bond": "C12-S13", "length_angstrom": 1.838}
{"bond": "S13-C14", "length_angstrom": 1.803}
{"bond": "C14-C3", "length_angstrom": 1.519}
{"bond": "C14-C6", "length_angstrom": 1.521}

{"angle": "C1-N2-C3", "value_degrees": 112.3}
{"angle": "N2-C3-C4", "value_degrees": 112.7}
{"angle": "N2-C3-C14", "value_degrees": 112.0}
{"angle": "C4-C3-C14", "value_degrees": 103.1}
{"angle": "C3-C4-C5", "value_degrees": 106.3}
{"angle": "C4-C5-C6", "value_degrees": 104.6}
{"angle": "C5-C6-C7", "value_degrees": 116.4}
{"angle": "C5-C6-C14", "value_degrees": 101.6}
{"angle": "C7-C6-C14", "value_degrees": 112.3}
{"angle": "C6-C7-N8", "value_degrees": 112.7}
{"angle": "C7-N8-P9", "value_degrees": 123.7}
{"angle": "C7-N8-C12", "value_degrees": 114.1}
{"angle": "P9-N8-C12", "value_degrees": 116.8}
{"angle": "N8-P9-C10", "value_degrees": 101.1}